# Bonds broken and formed, computed (gas phase, 298.15 K, bond dissociation enthalpies in kJ/mol, ±2 kJ/mol)

C#CCC(=O)Cl + ClCl → C#CC(Cl)C(=O)Cl + Cl
Broken: C-H in C#CCC(=O)Cl 357, Cl-Cl in ClCl 242
Formed: C-Cl in C#CC(Cl)C(=O)Cl 257, H-Cl in Cl 431
ΔH = 599 - 688 = -89 kJ/mol

C#Cc1nc(N(C)C)co1 + [H][H] → CN(C)c1cocn1 + C#C
Broken: C-C in C#Cc1nc(N(C)C)co1 599, H-H in [H][H] 435
Formed: C-H in CN(C)c1cocn1 496, C-H in C#C 557
ΔH = 1034 - 1053 = -19 kJ/mol

CCSCC(=O)OC + S → COC(=O)S + CCSC
Broken: C-C in CCSCC(=O)OC 356, S-H in S 380
Formed: C-S in COC(=O)S 332, C-H in CCSC 390
ΔH = 736 - 722 = 14 kJ/mol